Conformers of CP(C)c1ccc(S[C@@H]2CC[C@H]3CCCS[C@@H]3N2)s1, calculated (isolated molecules, atoms numbered as in the SMILES, hydrogens last, ±0.004 eV):

| conformer | shape | relative energy (eV) |
| --- | --- | --- |
| 1 | C1-P2-C4-C5 132°; C6-C7-S8-C9 87°; C7-S8-C9-C10 70°; S8 on C9 equatorial; C13 on C12 equatorial; S16 on C17 equatorial; C11 on C12 equatorial; N18 on C17 equatorial | 0.000 |
| 2 | C1-P2-C4-C5 127°; C6-C7-S8-C9 -118°; C7-S8-C9-C10 53° | 0.118 |
| 3 | C1-P2-C4-C5 0°; C6-C7-S8-C9 -115°; C7-S8-C9-C10 54° | 0.188 |
| 4 | C1-P2-C4-C5 -57°; C6-C7-S8-C9 72°; C7-S8-C9-C10 50° | 0.245 |